Conformers of C=C(/C=C/F)c1ccc(OC)cc1 (calculated, isolated molecules, atoms numbered as in the SMILES, hydrogens last, ±0.4 kJ/mol)

conformer: shape | relative energy (kJ/mol)
1: C1-C2-C3-C4 179°; C1-C2-C6-C7 92°; C8-C9-O10-C11 -179° | 0.00
2: C1-C2-C3-C4 -45°; C1-C2-C6-C7 150°; C8-C9-O10-C11 -1° | 0.88
3: C1-C2-C3-C4 44°; C1-C2-C6-C7 32°; C8-C9-O10-C11 0° | 1.38